Electron affinities of radicals, computed (gas phase, 298.15 K, ±1.9 kJ/mol):

| radical | anion | electron affinity (kJ/mol) |
| --- | --- | --- |
| C=C(N)COC=C[NH] | C=C(N)COC=C[NH-] | 124.0 |
| C=C([NH])COC=CN | C=C([NH-])COC=CN | 141.1 |